Reaction enthalpies from bond strengths (calculated, isolated molecules, 298.15 K, bond dissociation enthalpies in kcal/mol, ±0.6 kcal/mol)

N#CCC=NCC#N + water, O → N#CCO + N#CCC=N
Broken: C-N in N#CCC=NCC#N 66.0, O-H in water, O 118.6
Formed: C-O in N#CCO 83.3, N-H in N#CCC=N 91.8
ΔH = 184.6 - 175.1 = 9.5 kcal/mol

CCC(Cl)CCc1ccc(OC)cc1 + chlorine, ClCl → hydrogen chloride, Cl + CCC(Cl)(Cl)CCc1ccc(OC)cc1
Broken: H-C in CCC(Cl)CCc1ccc(OC)cc1 96.5, Cl-Cl in chlorine, ClCl 57.8
Formed: H-Cl in hydrogen chloride, Cl 103.0, C-Cl in CCC(Cl)(Cl)CCc1ccc(OC)cc1 79.0
ΔH = 154.3 - 182.0 = -27.7 kcal/mol